# Conformers (calculated, isolated molecules, atoms numbered as in the SMILES, hydrogens last, machine-learned potential, ±0.004 eV)

## CC(=O)COC(=N)Cc1ccc(F)cc1

conformer: shape | ΔE (eV)
- 1: C1-C2-C4-O5 165°; C2-C4-O5-C6 -69°; C4-O5-C6-N7 -7°; O5-C6-C8-C9 -178°; C6-C8-C9-C10 -101° | 0.000
- 2: C1-C2-C4-O5 164°; C2-C4-O5-C6 -69°; C4-O5-C6-N7 -7°; O5-C6-C8-C9 -179°; C6-C8-C9-C10 87° | 0.000
- 3: C1-C2-C4-O5 166°; C2-C4-O5-C6 -71°; C4-O5-C6-N7 -6°; O5-C6-C8-C9 177°; C6-C8-C9-C10 -91° | 0.000
- 4: C1-C2-C4-O5 -11°; C2-C4-O5-C6 -78°; C4-O5-C6-N7 -2°; O5-C6-C8-C9 -71°; C6-C8-C9-C10 -88° | 0.045
- 5: C1-C2-C4-O5 -166°; C2-C4-O5-C6 71°; C4-O5-C6-N7 2°; O5-C6-C8-C9 62°; C6-C8-C9-C10 -150° | 0.056

## CC(C)n1nnc(C(N)=O)c1C(=O)O

- 1: C1-C2-N4-N5 -32°; N6-C7-C8-N9 -2°; C7-C8-N9-H22 179°; C7-C11-C12-O13 -175°; C11-C12-O14-H24 -2°; hydrogen bond O14-H···O10 1.59 Å | 0.000
- 2: C1-C2-N4-N5 115°; N6-C7-C8-N9 0°; C7-C8-N9-H22 0°; C7-C11-C12-O13 180°; C11-C12-O14-H24 0°; hydrogen bond O14-H···O10 1.57 Å | 0.075